Conformers, computed (isolated molecules, atoms numbered as in the SMILES, hydrogens last, ±0.4 kJ/mol):

COc1ccc(Cc2cccc3cnncc23)c(P(C)C)c1:

| conformer | shape | relative energy (kJ/mol) |
| --- | --- | --- |
| 1 | C1-O2-C3-C4 -2°; C5-C6-C7-C8 34°; C6-C7-C8-C9 -112°; C6-C18-P19-C20 -178° | 0.00 |
| 2 | C1-O2-C3-C4 -1°; C5-C6-C7-C8 104°; C6-C7-C8-C9 -14°; C6-C18-P19-C20 -139° | 1.11 |
| 3 | C1-O2-C3-C4 0°; C5-C6-C7-C8 -103°; C6-C7-C8-C9 10°; C6-C18-P19-C20 -118° | 1.18 |
| 4 | C1-O2-C3-C4 179°; C5-C6-C7-C8 101°; C6-C7-C8-C9 -10°; C6-C18-P19-C20 117° | 1.20 |
| 5 | C1-O2-C3-C4 0°; C5-C6-C7-C8 -82°; C6-C7-C8-C9 4°; C6-C18-P19-C20 -82° | 1.56 |

COc1ccc(Cc2ccon2)c(C[C@](N)(O)NO)c1:

| conformer | shape | relative energy (kJ/mol) |
| --- | --- | --- |
| 1 | C1-O2-C3-C4 -179°; C5-C6-C7-C8 -116°; C6-C7-C8-C9 52°; C6-C13-C14-C15 86°; C13-C14-C15-N16 156°; hydrogen bond N16-H···O19 2.12 Å; hydrogen bond O19-H···N12 1.96 Å | 0.00 |
| 2 | C1-O2-C3-C4 180°; C5-C6-C7-C8 125°; C6-C7-C8-C9 -55°; C6-C13-C14-C15 -89°; C13-C14-C15-N16 74° | 9.15 |
| 3 | C1-O2-C3-C4 0°; C5-C6-C7-C8 -88°; C6-C7-C8-C9 122°; C6-C13-C14-C15 -124°; C13-C14-C15-N16 47°; hydrogen bond N16-H···N12 2.22 Å; hydrogen bond O17-H···O19 2.15 Å | 9.77 |
| 4 | C1-O2-C3-C4 0°; C5-C6-C7-C8 123°; C6-C7-C8-C9 -60°; C6-C13-C14-C15 -84°; C13-C14-C15-N16 -98°; hydrogen bond O17-H···N12 2.27 Å | 11.46 |
| 5 | C1-O2-C3-C4 0°; C5-C6-C7-C8 -36°; C6-C7-C8-C9 -75°; C6-C13-C14-C15 -94°; C13-C14-C15-N16 50° | 13.09 |

COc1ccc(Cc2cn[nH]c2CO)[nH]1:

| conformer | shape | relative energy (kJ/mol) |
| --- | --- | --- |
| 1 | C1-O2-C3-C4 -2°; C5-C6-C7-C8 119°; C6-C7-C8-C9 121°; N11-C12-C13-O14 -94°; C12-C13-O14-H27 -76° | 0.00 |
| 2 | C1-O2-C3-C4 1°; C5-C6-C7-C8 22°; C6-C7-C8-C9 -113°; N11-C12-C13-O14 85°; C12-C13-O14-H27 60° | 6.04 |
| 3 | C1-O2-C3-C4 -1°; C5-C6-C7-C8 -125°; C6-C7-C8-C9 -139°; N11-C12-C13-O14 2°; C12-C13-O14-H27 179° | 7.38 |
| 4 | C1-O2-C3-C4 -1°; C5-C6-C7-C8 -131°; C6-C7-C8-C9 -134°; N11-C12-C13-O14 -26°; C12-C13-O14-H27 -72° | 9.13 |

COc1ccc(Cl)c(C#N)c1:

| conformer | shape | relative energy (kJ/mol) |
| --- | --- | --- |
| 1 | C1-O2-C3-C4 -180° | 0.00 |
| 2 | C1-O2-C3-C4 -1° | 1.89 |

COc1ccc(Cl)c(/N=C\C2(S(N)(=O)=O)CCCC2)c1:

| conformer | shape | relative energy (kJ/mol) |
| --- | --- | --- |
| 1 | C1-O2-C3-C4 179°; C6-C8-N9-C10 -112°; N9-C10-C11-S12 -106°; C10-C11-S12-N13 -58°; C11-S12-N13-H27 -117° | 0.00 |
| 2 | C1-O2-C3-C4 -180°; C6-C8-N9-C10 -111°; N9-C10-C11-S12 -107°; C10-C11-S12-N13 -177°; C11-S12-N13-H27 -118° | 4.05 |
| 3 | C1-O2-C3-C4 180°; C6-C8-N9-C10 -100°; N9-C10-C11-S12 168°; C10-C11-S12-N13 -64°; C11-S12-N13-H27 -110° | 7.20 |
| 4 | C1-O2-C3-C4 1°; C6-C8-N9-C10 -104°; N9-C10-C11-S12 -104°; C10-C11-S12-N13 -51°; C11-S12-N13-H27 113° | 8.93 |
| 5 | C1-O2-C3-C4 -1°; C6-C8-N9-C10 -102°; N9-C10-C11-S12 -116°; C10-C11-S12-N13 63°; C11-S12-N13-H27 -117° | 9.50 |

COc1ccc(Cl)cc1Cl:

| conformer | shape | relative energy (kJ/mol) |
| --- | --- | --- |
| 1 | C1-O2-C3-C4 0° | 0.00 |
| 2 | C1-O2-C3-C4 -99° | 9.05 |